Proton affinities (calculated, gas phase, 298.15 K, ±2 kJ/mol)

**N#CC1CC(O)OC1=O**

ion formed,atom,proton affinity (kJ/mol)
N#CC1CC(O)OC1=[OH+],O,786.8
[NH+]#CC1CC(O)OC1=O,N,779.1
N#CC1CC([OH2+])OC1=O,O,724.9
N#CC1CC(O)[OH+]C1=O,O,702.9

**C[Si](C)(C)CCC(=O)O**

ion formed,atom,proton affinity (kJ/mol)
C[Si](C)(C)CCC(O)=[OH+],O,825.0